## Tautomers (calculated, isolated molecules, 298.15 K, ±0.5 kcal/mol)

tautomer A	tautomer B	ΔH (A to B) (kcal/mol)	ΔG (A to B) (kcal/mol)	B at equilibrium (%)
CN(C)C(O)=CCC(=O)C(=O)O	CN(C)C(=O)C=CC(O)C(=O)O	-14.0	-14.2	>99
CN(C)C(O)=CC=C(O)C(=O)O	CN(C)C(=O)C=CC(O)C(=O)O	-14.3	-13.8	>99
CN(C)C(=O)CC=C(O)C(=O)O	CN(C)C(=O)C=CC(O)C(=O)O	2.8	3.5	<1
CN(C)C(=O)C=CC(O)=C(O)O	CN(C)C(=O)C=CC(O)C(=O)O	-17.7	-17.0	>99